## Conformers, calculated (gas phase, atoms numbered as in the SMILES, hydrogens last, ±0.004 eV)

### C=CC/C(=N/O)SC

conformer,shape,ΔE (eV)
1,C1-C2-C3-C4 116°; C2-C3-C4-N5 117°; C4-N5-O6-H14 178°; C3-C4-S7-C8 -144°,0.000
2,C1-C2-C3-C4 120°; C2-C3-C4-N5 -108°; C4-N5-O6-H14 178°; C3-C4-S7-C8 -142°,0.009
3,C1-C2-C3-C4 -117°; C2-C3-C4-N5 -101°; C4-N5-O6-H14 177°; C3-C4-S7-C8 -141°,0.011
4,C1-C2-C3-C4 -114°; C2-C3-C4-N5 -111°; C4-N5-O6-H14 8°; C3-C4-S7-C8 -99°,0.068
5,C1-C2-C3-C4 -112°; C2-C3-C4-N5 -109°; C4-N5-O6-H14 -8°; C3-C4-S7-C8 101°,0.091

17
C=CC/C(=N/O)SC conformer 1, 0.000 eV
C -2.80 1.09 0.67
C -1.80 0.39 1.19
C -1.14 -0.77 0.51
C 0.31 -0.48 0.21
N 1.17 -1.23 0.79
O 2.50 -0.84 0.56
S 0.59 0.92 -0.82
C 2.01 0.46 -1.83
H -3.21 0.85 -0.30
H -3.24 1.92 1.20
H -1.40 0.66 2.17
H -1.66 -0.99 -0.42
H -1.16 -1.65 1.15
H 2.98 -1.49 1.08
H 2.95 0.62 -1.30
H 1.96 1.10 -2.70
H 1.94 -0.58 -2.14

17
C=CC/C(=N/O)SC conformer 2, 0.009 eV
C 2.47 0.01 1.72
C 1.83 0.40 0.63
C 1.37 -0.54 -0.45
C -0.12 -0.50 -0.65
N -0.78 -1.52 -0.24
O -2.15 -1.44 -0.52
S -0.72 0.94 -1.47
C -2.28 1.33 -0.64
H 2.78 0.72 2.48
H 2.69 -1.04 1.90
H 1.60 1.45 0.47
H 1.65 -1.56 -0.20
H 1.84 -0.27 -1.40
H -2.46 -2.29 -0.19
H -3.09 0.72 -1.01
H -2.45 2.38 -0.86
H -2.17 1.20 0.43

17
C=CC/C(=N/O)SC conformer 3, 0.011 eV
C 1.09 -0.02 -2.70
C 0.02 0.28 -1.97
C -0.00 1.31 -0.88
C -0.28 0.70 0.47
N -1.48 0.81 0.90
O -1.66 0.26 2.18
S 1.10 -0.05 1.24
C 0.45 -1.55 2.01
H 2.03 0.48 -2.54
H 1.05 -0.78 -3.47
H -0.92 -0.25 -2.13
H -0.78 2.05 -1.07
H 0.96 1.83 -0.85
H -2.58 0.47 2.35
H 1.31 -2.19 2.15
H -0.26 -2.03 1.34
H -0.03 -1.33 2.96

17
C=CC/C(=N/O)SC conformer 4, 0.068 eV
C -0.62 0.20 2.49
C -0.45 0.91 1.38
C -1.33 0.80 0.17
C -0.58 0.23 -1.01
N -0.33 1.00 -2.00
O 0.34 0.47 -3.06
S -0.09 -1.48 -0.97
C 1.64 -1.27 -0.47
H -1.44 -0.51 2.58
H 0.04 0.31 3.34
H 0.38 1.61 1.31
H -1.69 1.79 -0.13
H -2.19 0.16 0.39
H 0.40 -0.50 -2.90
H 1.69 -0.88 0.54
H 2.10 -2.25 -0.51
H 2.15 -0.60 -1.16

### C=CC/C(=N/O)c1ccc(C)cc1

conformer,shape,ΔE (eV)
1,C1-C2-C3-C4 -116°; C2-C3-C4-N5 -114°; C4-N5-O6-H19 177°; C3-C4-C7-C8 -130°,0.000
2,C1-C2-C3-C4 -118°; C2-C3-C4-N5 117°; C4-N5-O6-H19 -177°; C3-C4-C7-C8 -47°,0.007
3,C1-C2-C3-C4 120°; C2-C3-C4-N5 -117°; C4-N5-O6-H19 177°; C3-C4-C7-C8 -128°,0.008

### C=CC/C(=N/O)c1ccc(N)cc1

conformer,shape,ΔE (eV)
1,C1-C2-C3-C4 118°; C2-C3-C4-N5 113°; C4-N5-O6-H19 -176°; C3-C4-C7-C8 134°; C9-C10-N11-H22 26°,0.000
2,C1-C2-C3-C4 -120°; C2-C3-C4-N5 -115°; C4-N5-O6-H19 176°; C3-C4-C7-C8 41°; C9-C10-N11-H22 -157°,0.001
3,C1-C2-C3-C4 120°; C2-C3-C4-N5 -119°; C4-N5-O6-H19 177°; C3-C4-C7-C8 -134°; C9-C10-N11-H22 -157°,0.006
4,C1-C2-C3-C4 -121°; C2-C3-C4-N5 118°; C4-N5-O6-H19 -177°; C3-C4-C7-C8 136°; C9-C10-N11-H22 -156°,0.008

### C=CC/C(=N\O)c1ccc([N+](=O)[O-])cc1

conformer,shape,ΔE (eV)
1,C1-C2-C3-C4 -125°; C2-C3-C4-N5 -83°; C4-N5-O6-H21 -179°; C3-C4-C7-C8 -21°; C9-C10-N11-O12 -180°,0.000
2,C1-C2-C3-C4 5°; C2-C3-C4-N5 -89°; C4-N5-O6-H21 -179°; C3-C4-C7-C8 161°; C9-C10-N11-O12 0°,0.001
3,C1-C2-C3-C4 116°; C2-C3-C4-N5 83°; C4-N5-O6-H21 177°; C3-C4-C7-C8 150°; C9-C10-N11-O12 -179°,0.039
4,C1-C2-C3-C4 -117°; C2-C3-C4-N5 89°; C4-N5-O6-H21 180°; C3-C4-C7-C8 -166°; C9-C10-N11-O12 0°,0.043

### C=CC/C(=N/O)c1ccccc1

conformer,shape,ΔE (eV)
1,C1-C2-C3-C4 -115°; C2-C3-C4-N5 -114°; C4-N5-O6-H18 177°; C3-C4-C7-C8 -127°,0.000
2,C1-C2-C3-C4 -119°; C2-C3-C4-N5 119°; C4-N5-O6-H18 -177°; C3-C4-C7-C8 -49°,0.008

### C=CC/C(=N\O)c1ccccc1

conformer,shape,ΔE (eV)
1,C1-C2-C3-C4 -125°; C2-C3-C4-N5 -81°; C4-N5-O6-H18 -179°; C3-C4-C7-C8 -23°,0.000
2,C1-C2-C3-C4 -6°; C2-C3-C4-N5 88°; C4-N5-O6-H18 -180°; C3-C4-C7-C8 21°,0.004
3,C1-C2-C3-C4 117°; C2-C3-C4-N5 -89°; C4-N5-O6-H18 179°; C3-C4-C7-C8 -15°,0.040
4,C1-C2-C3-C4 -120°; C2-C3-C4-N5 109°; C4-N5-O6-H18 179°; C3-C4-C7-C8 160°,0.045